## Calculated geometry (isolated molecules, Å, at the energy minimum)

41
C13H17ClN2O7S
O -0.53 -3.98 0.88
C 0.43 2.35 -0.36
H 2.14 -2.15 -0.88
H -1.06 1.10 1.96
C 1.74 -0.32 -2.55
H -0.32 -5.87 1.55
C -0.82 -1.75 0.12
C 0.51 1.47 -1.42
C -0.65 1.34 -2.19
C -0.13 0.86 2.47
H -0.33 0.26 3.36
O 1.46 2.62 0.54
H 2.29 0.73 -0.85
Cl -3.20 1.88 -2.86
H 1.47 -0.01 -3.56
H -2.74 3.54 -0.60
O -0.38 3.06 3.84
H -1.07 4.08 1.74
H 1.57 4.14 1.91
C -1.78 2.09 -1.88
N -0.37 3.90 1.04
H -0.69 0.65 -3.02
H 0.56 0.34 1.81
C -0.69 3.09 -0.05
O 0.53 -1.33 0.04
S 0.60 2.34 3.07
C 1.06 -2.02 -1.05
C -1.85 2.98 -0.81
H -1.17 -1.63 1.14
H 0.47 -5.56 -0.01
C 0.87 3.38 1.57
H -1.45 -1.19 -0.58
H -1.57 -3.59 -0.84
H 2.76 -0.70 -2.55
O 1.88 2.04 3.63
C -0.73 -3.22 -0.26
O 0.83 -1.38 -2.26
H -1.30 -5.73 0.07
N 1.70 0.80 -1.67
O 0.41 -3.25 -1.12
C -0.41 -5.36 0.60
SMILES: CO[C@H]1CO[C@H](OCNc2cc(Cl)cc3c2O[C@H](S(C)(=O)=O)N3)O1

41
C13H17ClN2O7S
C 1.83 1.82 -0.89
C 0.33 3.15 -2.31
C -0.73 2.51 -1.68
O -1.71 1.08 -0.21
H 1.58 -3.88 2.84
Cl 2.97 3.51 -2.63
O 2.70 -3.07 1.34
H 2.87 0.46 1.24
C -0.74 -4.73 -0.81
O 2.59 -1.16 0.08
H -0.71 -3.81 -1.40
N -2.12 2.59 -1.88
H -0.41 -3.69 1.49
C 1.77 -4.04 1.78
H 2.53 -2.96 -0.72
H -1.33 2.77 1.83
H 0.08 -0.32 0.89
H -3.60 1.35 -0.97
H -1.64 -4.74 -0.19
O 0.78 -2.55 0.32
N 0.85 0.32 0.82
C 1.60 2.77 -1.88
C -1.79 3.63 1.36
C 0.74 1.20 -0.24
H -0.73 -5.59 -1.46
C -0.51 1.57 -0.69
H 2.14 -5.04 1.62
H -2.51 3.50 -2.07
S -3.27 3.12 0.55
H 2.84 1.56 -0.64
O 0.42 -4.83 0.01
H 2.01 -0.86 2.04
H 0.20 3.88 -3.09
H -1.13 4.11 0.65
O -4.08 2.39 1.48
C 2.19 -2.46 0.18
C 0.52 -3.80 0.93
C 2.11 -0.30 1.12
C -2.70 1.93 -0.74
O -3.81 4.23 -0.18
H -2.12 4.35 2.11
SMILES: CO[C@H]1CO[C@H](OCNc2cc(Cl)cc3c2O[C@@H](S(C)(=O)=O)N3)O1

39
C13H15N5O5S
H 2.23 1.63 0.34
C 1.56 0.91 0.82
N 2.75 -1.18 -0.99
C -1.18 -2.84 -0.49
C 0.69 1.68 1.79
H 0.12 -4.52 -0.46
C 1.75 -0.21 -1.41
C -0.90 -4.19 -0.41
H -0.92 3.12 1.66
N -3.10 -4.88 -0.18
O -3.16 -1.37 -0.47
N -1.81 -5.18 -0.26
C -0.95 1.89 -0.08
C -0.11 -0.89 0.20
H -1.67 1.22 0.40
H -0.80 5.06 0.39
N -4.70 -1.85 -0.31
H 1.19 -0.61 -2.25
C 3.55 -0.75 0.12
O -0.09 1.17 -0.96
N -4.69 -3.05 -0.20
H -1.50 2.57 -0.72
C -0.18 2.64 1.00
C -3.40 -3.59 -0.25
H 4.10 0.15 -0.17
C 0.78 0.24 -0.32
H 2.31 -2.07 -0.79
C 0.03 4.68 -0.19
H 1.32 2.24 2.48
O -0.19 -1.93 -0.71
H 4.25 -1.52 0.40
H 0.77 5.47 -0.33
H -0.33 4.37 -1.17
C -2.53 -2.51 -0.41
O -0.77 -0.88 1.19
H 2.26 0.69 -1.76
O 0.69 3.63 0.48
S 2.60 -0.33 1.63
H 0.06 1.00 2.37
SMILES: CO[C@H]1CO[C@@]2(C(=O)Oc3cnnc4nnoc34)CNCS[C@@H]2C1

38
C12H21NO4
H 2.40 -1.17 -0.35
H 4.05 0.30 -4.02
H 2.40 0.98 -4.07
H 1.20 0.99 -2.12
C -1.16 1.10 2.41
O -2.14 -0.51 0.99
O 0.35 -0.81 -0.42
C -2.23 -1.90 0.75
C -0.89 -0.08 1.49
C 1.31 1.01 0.91
C 2.18 1.49 -0.25
H -1.72 1.85 1.84
C 1.63 -0.79 -1.04
C -3.63 -2.18 0.31
H 1.93 2.53 -0.50
O 3.22 0.62 -2.20
C -3.95 -2.32 -1.11
H 1.57 -1.48 -1.88
H -0.50 1.06 -0.25
C 3.06 0.27 -3.56
C 0.93 2.13 1.86
H 2.66 -0.74 -3.68
H 1.83 2.57 2.28
H -1.78 0.76 3.23
N 0.10 1.61 2.93
O -3.83 -3.47 -0.26
H -4.42 -1.86 0.99
C 2.01 0.61 -1.48
H 1.85 0.26 1.49
C 0.05 0.34 0.37
H -1.53 -2.22 -0.02
H 0.42 2.92 1.28
H -3.16 -2.21 -1.83
H -4.96 -2.12 -1.45
H -2.01 -2.45 1.67
H -0.41 -0.89 2.06
H -0.07 2.32 3.62
H 3.23 1.47 0.03
SMILES: CO[C@H]1CO[C@@H]2[C@H](CNC[C@H]2OC[C@H]2CO2)C1

36
C12H19Cl2FO2
F -1.81 1.83 -0.75
H -1.74 -2.77 -2.26
H -2.85 -1.76 0.39
H 1.90 0.87 2.60
H -1.01 -1.41 1.28
H 0.06 2.95 -0.11
H -3.64 -1.60 -1.17
C -1.61 -0.89 -1.21
O 2.48 2.50 0.99
H 0.28 0.04 -1.04
C -0.41 -3.07 -0.60
H -0.19 -1.96 -2.42
H 3.58 4.05 0.32
H -3.39 -0.18 -0.17
C -0.99 -2.20 -1.71
H 2.79 3.11 -0.97
C -0.10 -1.04 0.79
C 0.58 -2.30 0.28
C 1.69 0.42 1.63
O 0.54 -0.37 1.86
C 0.08 2.14 0.62
H -1.21 -3.43 0.06
H 0.92 -2.90 1.12
C -0.56 -0.15 -0.37
Cl 2.07 -1.95 -0.67
H -1.69 1.00 1.07
H 0.08 -3.95 -1.02
H -1.82 -0.27 -2.08
C -1.04 1.17 0.21
H 2.54 -0.19 1.33
C -2.94 -1.12 -0.49
Cl -0.29 2.92 2.18
H 1.84 4.24 0.04
C 1.50 1.56 0.63
C 2.67 3.53 0.04
H 1.70 1.21 -0.39
SMILES: CO[C@H]1CO[C@H]2[C@H]([C@H](F)[C@H]1Cl)[C@H](C)CC[C@H]2Cl

36
C12H19Cl2FO2
C 0.02 -1.02 0.25
H 1.95 -2.28 1.80
H 2.83 -0.87 -0.18
H 0.37 -1.94 -0.24
C -1.17 1.06 -2.04
H -2.80 -0.26 -1.68
C 1.54 -1.36 2.23
H -1.80 -2.20 2.21
H 0.50 0.83 -3.38
H 2.03 0.74 2.28
H -2.40 3.39 -2.16
H 1.58 -1.47 3.31
C 0.33 1.06 -2.33
C 2.40 -0.17 1.82
H -1.92 3.86 -0.52
H 0.74 2.05 -2.12
C 0.09 -1.19 1.78
H -1.69 1.37 -2.95
H -0.69 3.67 -1.77
F -2.17 -1.90 -0.02
C -1.63 3.28 -1.39
O -1.52 1.93 -0.98
Cl 3.31 1.42 -0.19
C -0.73 -2.35 2.33
H 0.54 1.08 0.11
C -1.41 -0.75 -0.20
H -0.28 -0.26 2.23
Cl -1.26 -1.54 -2.84
C 0.95 0.12 -0.22
H -0.47 -3.28 1.82
C 2.36 -0.02 0.32
O 1.05 0.07 -1.63
H 3.44 -0.29 2.14
H -1.84 0.02 0.44
H -0.52 -2.48 3.39
C -1.71 -0.31 -1.63
SMILES: CO[C@H]1CO[C@H]2[C@H]([C@H](F)[C@@H]1Cl)[C@@H](C)CC[C@@H]2Cl